Electron affinities of radicals (calculated, gas phase, 298.15 K, ±2 kJ/mol):

radical: anion; electron affinity (kJ/mol)
CC(C)c1cccc(NCC[NH])c1: CC(C)c1cccc(NCC[NH-])c1; 134
CC(C)c1cccc([N]CCN)c1: CC(C)c1cccc([N-]CCN)c1; 176